**Deprotonation enthalpies, computed (isolated molecules, 298.15 K, ±0.5 kcal/mol)**

NCc1conc1Br:

| ion formed | atom | deprotonation enthalpy (kcal/mol) |
| --- | --- | --- |
| [NH-]Cc1conc1Br | N | 382.7 |

CC(=O)C(O)CCO:

| ion formed | atom | deprotonation enthalpy (kcal/mol) |
| --- | --- | --- |
| CC(=O)[C-](O)CCO | C | 356.4 |
| [CH2-]C(=O)C(O)CCO | C | 357.6 |
| CC(=O)C([O-])CCO | O | 358.1 |
| CC(=O)C(O)CC[O-] | O | 360.9 |